# Computed conformers (isolated molecules, atoms numbered as in the SMILES, hydrogens last, machine-learned potential, ±0.4 kJ/mol)

## FC(F)[C@H]1CCCS[C@H]1Cl

| conformer | shape | ΔE (kJ/mol) |
| --- | --- | --- |
| 1 | F1-C2-C4-C5 179°; C2 on C4 equatorial; Cl10 on C9 axial | 0.0 |
| 2 | F1-C2-C4-C5 -54°; C2 on C4 equatorial; Cl10 on C9 axial | 12.7 |
| 3 | F1-C2-C4-C5 59° | 18.2 |
| 4 | F1-C2-C4-C5 -61° | 30.9 |

## C#CCBCC#N

| conformer | shape | ΔE (kJ/mol) |
| --- | --- | --- |
| 1 | C2-C3-B4-C5 -90°; C3-B4-C5-C6 0° | 0.0 |
| 2 | C2-C3-B4-C5 -180°; C3-B4-C5-C6 0° | 2.1 |
| 3 | C2-C3-B4-C5 -155°; C3-B4-C5-C6 -158° | 8.9 |
| 4 | C2-C3-B4-C5 -179°; C3-B4-C5-C6 179° | 11.0 |

## COC(=O)[C@H]1CCC[C@@H](C(C)C)O1

| conformer | shape | ΔE (kJ/mol) |
| --- | --- | --- |
| 1 | C1-O2-C3-O4 0°; O2-C3-C5-C6 -100°; C8-C9-C10-C11 -58°; C3 on C5 equatorial; C10 on C9 equatorial | 0.0 |
| 2 | C1-O2-C3-O4 0°; O2-C3-C5-C6 67°; C8-C9-C10-C11 178°; C3 on C5 equatorial; C10 on C9 equatorial | 0.0 |
| 3 | C1-O2-C3-O4 0°; O2-C3-C5-C6 68°; C8-C9-C10-C11 -173°; C3 on C5 equatorial; C10 on C9 equatorial | 0.6 |
| 4 | C1-O2-C3-O4 0°; O2-C3-C5-C6 -97°; C8-C9-C10-C11 63°; C3 on C5 equatorial; C10 on C9 equatorial | 0.6 |
| 5 | C1-O2-C3-O4 1°; O2-C3-C5-C6 -94°; C8-C9-C10-C11 66° | 22.9 |

## CC(C)c1cc(CO)no1

| conformer | shape | ΔE (kJ/mol) |
| --- | --- | --- |
| 1 | C1-C2-C4-C5 -3°; C5-C6-C7-O8 -59°; C6-C7-O8-H21 -62° | 0.0 |
| 2 | C1-C2-C4-C5 -5°; C5-C6-C7-O8 40°; C6-C7-O8-H21 -177° | 4.9 |
| 3 | C1-C2-C4-C5 -118°; C5-C6-C7-O8 124°; C6-C7-O8-H21 48° | 5.5 |
| 4 | C1-C2-C4-C5 120°; C5-C6-C7-O8 -42°; C6-C7-O8-H21 176° | 6.2 |

## CN(C)CO[SiH2]C(C)(C)C

| conformer | shape | ΔE (kJ/mol) |
| --- | --- | --- |
| 1 | C1-N2-C4-O5 -64°; N2-C4-O5-Si6 -180°; C4-O5-Si6-C7 180°; O5-Si6-C7-C8 60° | 0.0 |
| 2 | C1-N2-C4-O5 -63°; N2-C4-O5-Si6 -116°; C4-O5-Si6-C7 -95°; O5-Si6-C7-C8 58° | 0.6 |
| 3 | C1-N2-C4-O5 -63°; N2-C4-O5-Si6 -127°; C4-O5-Si6-C7 -94°; O5-Si6-C7-C8 -62° | 0.7 |
| 4 | C1-N2-C4-O5 164°; N2-C4-O5-Si6 -47°; C4-O5-Si6-C7 -161°; O5-Si6-C7-C8 -178° | 1.4 |
| 5 | C1-N2-C4-O5 66°; N2-C4-O5-Si6 93°; C4-O5-Si6-C7 -70°; O5-Si6-C7-C8 -50° | 5.0 |

## C=CCCC(=S)CC(C)=O

| conformer | shape | ΔE (kJ/mol) |
| --- | --- | --- |
| 1 | C1-C2-C3-C4 116°; C2-C3-C4-C5 -66°; C3-C4-C5-S6 -48°; C4-C5-C7-C8 -72°; C5-C7-C8-C9 -88° | 0.0 |
| 2 | C1-C2-C3-C4 -119°; C2-C3-C4-C5 66°; C3-C4-C5-S6 83°; C4-C5-C7-C8 -75°; C5-C7-C8-C9 -91° | 2.2 |
| 3 | C1-C2-C3-C4 117°; C2-C3-C4-C5 177°; C3-C4-C5-S6 99°; C4-C5-C7-C8 -81°; C5-C7-C8-C9 -94° | 2.4 |
| 4 | C1-C2-C3-C4 -125°; C2-C3-C4-C5 55°; C3-C4-C5-S6 -127°; C4-C5-C7-C8 68°; C5-C7-C8-C9 94° | 2.6 |
| 5 | C1-C2-C3-C4 11°; C2-C3-C4-C5 67°; C3-C4-C5-S6 -134°; C4-C5-C7-C8 -90°; C5-C7-C8-C9 -64° | 4.1 |